Reaction enthalpies from bond strengths (computed, isolated molecules, 298.15 K, bond dissociation enthalpies in kcal/mol, from a machine-learned potential, ±0.5 kcal/mol)

CCC1CC(C(F)(F)F)CO1 + [H][H] (hydrogen) → CC1CC(C(F)(F)F)CO1 + C (methane): ΔH -12.6 kcal/mol
  broken: C-C in CCC1CC(C(F)(F)F)CO1 91.0, H-H in [H][H] (hydrogen) 104.1
  formed: C-H in CC1CC(C(F)(F)F)CO1 103.0, C-H in C (methane) 104.7

COc1ccc(CNC(=O)CCCO)cc1 + ClCl (chlorine) → COc1ccc(CNC(=O)CCCO)c(Cl)c1 + Cl (hydrogen chloride): ΔH -30.0 kcal/mol
  broken: C-H in COc1ccc(CNC(=O)CCCO)cc1 112.2, Cl-Cl in ClCl (chlorine) 57.8
  formed: C-Cl in COc1ccc(CNC(=O)CCCO)c(Cl)c1 97.0, H-Cl in Cl (hydrogen chloride) 103.0

C#CCC(=O)OCS + N (ammonia) → C#CCN (aminomethylacetylene) + O=COCS: ΔH 14.3 kcal/mol
  broken: C-C in C#CCC(=O)OCS 80.5, N-H in N (ammonia) 107.2
  formed: C-N in C#CCN (aminomethylacetylene) 73.8, C-H in O=COCS 99.6